## Calculated conformers (isolated molecules, atoms numbered as in the SMILES, hydrogens last, machine-learned potential, ±0.4 kJ/mol)

### N#C[C@@H](O)[C@H](O)CBr

| conformer | shape | energy above the lowest (kJ/mol) |
| --- | --- | --- |
| 1 | C2-C3-O4-H10 72°; C2-C3-C5-O6 -67°; C3-C5-O6-H12 77°; C3-C5-C7-Br8 -67° | 0.0 |
| 2 | C2-C3-O4-H10 163°; C2-C3-C5-O6 -173°; C3-C5-O6-H12 -84°; C3-C5-C7-Br8 67°; hydrogen bond O4-H···O6 2.20 Å | 0.2 |
| 3 | C2-C3-O4-H10 72°; C2-C3-C5-O6 -69°; C3-C5-O6-H12 -174°; C3-C5-C7-Br8 177° | 0.7 |
| 4 | C2-C3-O4-H10 168°; C2-C3-C5-O6 -177°; C3-C5-O6-H12 179°; C3-C5-C7-Br8 177°; hydrogen bond O4-H···O6 2.19 Å | 1.2 |
| 5 | C2-C3-O4-H10 -58°; C2-C3-C5-O6 66°; C3-C5-O6-H12 -172°; C3-C5-C7-Br8 -179° | 4.5 |

### N#C[C@@H](O)[C@@H](O)CS

| conformer | shape | energy above the lowest (kJ/mol) |
| --- | --- | --- |
| 1 | C2-C3-O4-H10 173°; C2-C3-C5-O6 -180°; C3-C5-O6-H12 164°; C3-C5-C7-S8 -170°; C5-C7-S8-H15 -68° | 0.0 |
| 2 | C2-C3-O4-H10 80°; C2-C3-C5-O6 -71°; C3-C5-O6-H12 76°; C3-C5-C7-S8 59°; C5-C7-S8-H15 -83°; hydrogen bond O4-H···O6 2.21 Å | 3.1 |
| 3 | C2-C3-O4-H10 75°; C2-C3-C5-O6 -67°; C3-C5-O6-H12 -175°; C3-C5-C7-S8 -177°; C5-C7-S8-H15 90°; hydrogen bond O4-H···O6 2.23 Å | 3.4 |
| 4 | C2-C3-O4-H10 171°; C2-C3-C5-O6 -178°; C3-C5-O6-H12 174°; C3-C5-C7-S8 -170°; C5-C7-S8-H15 93°; hydrogen bond O4-H···O6 2.21 Å | 4.6 |
| 5 | C2-C3-O4-H10 77°; C2-C3-C5-O6 -71°; C3-C5-O6-H12 -167°; C3-C5-C7-S8 60°; C5-C7-S8-H15 -84°; hydrogen bond O4-H···O6 2.17 Å | 7.2 |

### N#C[C@@H](O)[C@@H](O)Cc1ccc(F)cc1

| conformer | shape | energy above the lowest (kJ/mol) |
| --- | --- | --- |
| 1 | C2-C3-O4-H16 75°; C2-C3-C5-O6 -68°; C3-C5-O6-H18 179°; C3-C5-C7-C8 -179°; C5-C7-C8-C9 -82°; hydrogen bond O4-H···O6 2.22 Å | 0.0 |
| 2 | C2-C3-O4-H16 172°; C2-C3-C5-O6 -180°; C3-C5-O6-H18 170°; C3-C5-C7-C8 -175°; C5-C7-C8-C9 95° | 1.5 |
| 3 | C2-C3-O4-H16 -55°; C2-C3-C5-O6 -65°; C3-C5-O6-H18 -49°; C3-C5-C7-C8 58°; C5-C7-C8-C9 74° | 1.6 |
| 4 | C2-C3-O4-H16 -63°; C2-C3-C5-O6 57°; C3-C5-O6-H18 -67°; C3-C5-C7-C8 -54°; C5-C7-C8-C9 105° | 5.8 |